**Conformers (calculated, gas phase, atoms numbered as in the SMILES, hydrogens last, ±0.1 kcal/mol)**

OB(O)[C@H](CCC[C@@]12CCN[C@H]1NCS2)c1cnc[nH]1:

conformer	shape	ΔE (kcal/mol)
1	H21-O1-B2-O3 1°; O1-B2-O3-H22 175°; O1-B2-C4-C5 -149°; B2-C4-C5-C6 66°; C4-C5-C6-C7 -180°	0.00
2	H21-O1-B2-O3 1°; O1-B2-O3-H22 0°; O1-B2-C4-C5 -120°; B2-C4-C5-C6 60°; C4-C5-C6-C7 -179°	0.21
3	H21-O1-B2-O3 0°; O1-B2-O3-H22 -180°; O1-B2-C4-C5 -68°; B2-C4-C5-C6 174°; C4-C5-C6-C7 -177°	1.18
4	H21-O1-B2-O3 0°; O1-B2-O3-H22 175°; O1-B2-C4-C5 -141°; B2-C4-C5-C6 -81°; C4-C5-C6-C7 172°	1.41
5	H21-O1-B2-O3 -180°; O1-B2-O3-H22 -1°; O1-B2-C4-C5 -112°; B2-C4-C5-C6 57°; C4-C5-C6-C7 177°; hydrogen bond N20-H···O3 2.28 Å	2.73

OB(O)[C@H](CCC[C@@]12CCN[C@@H]1NCS2)c1cnc[nH]1:

conformer	shape	ΔE (kcal/mol)
1	H21-O1-B2-O3 179°; O1-B2-O3-H22 -1°; O1-B2-C4-C5 -76°; B2-C4-C5-C6 -66°; C4-C5-C6-C7 -178°; hydrogen bond N20-H···O3 2.12 Å	0.00
2	H21-O1-B2-O3 179°; O1-B2-O3-H22 0°; O1-B2-C4-C5 129°; B2-C4-C5-C6 177°; C4-C5-C6-C7 -63°	0.42
3	H21-O1-B2-O3 -177°; O1-B2-O3-H22 -178°; O1-B2-C4-C5 86°; B2-C4-C5-C6 61°; C4-C5-C6-C7 178°	3.89
4	H21-O1-B2-O3 3°; O1-B2-O3-H22 -2°; O1-B2-C4-C5 -140°; B2-C4-C5-C6 -175°; C4-C5-C6-C7 -62°; hydrogen bond N20-H···N11 2.22 Å	3.98
5	H21-O1-B2-O3 -5°; O1-B2-O3-H22 0°; O1-B2-C4-C5 -112°; B2-C4-C5-C6 45°; C4-C5-C6-C7 60°	4.31

OB(O)[C@H](CCCc1cnc(Cl)cn1)c1nnco1:

conformer	shape	ΔE (kcal/mol)
1	H20-O1-B2-O3 -180°; O1-B2-O3-H21 4°; O1-B2-C4-C5 4°; B2-C4-C5-C6 -73°; C4-C5-C6-C7 163°; hydrogen bond O1-H···N14 1.91 Å	0.00
2	H20-O1-B2-O3 -175°; O1-B2-O3-H21 178°; O1-B2-C4-C5 96°; B2-C4-C5-C6 63°; C4-C5-C6-C7 59°; hydrogen bond O1-H···N16 1.95 Å	2.89
3	H20-O1-B2-O3 180°; O1-B2-O3-H21 -179°; O1-B2-C4-C5 167°; B2-C4-C5-C6 173°; C4-C5-C6-C7 -56°; hydrogen bond O1-H···N16 2.22 Å	3.68
4	H20-O1-B2-O3 0°; O1-B2-O3-H21 0°; O1-B2-C4-C5 -51°; B2-C4-C5-C6 168°; C4-C5-C6-C7 -177°	5.56

OB(O)[C@H](Cn1ncnc1OC(F)(F)F)c1cccc(O)c1:

conformer	shape	ΔE (kcal/mol)
1	H23-O1-B2-O3 -4°; O1-B2-O3-H24 -180°; O1-B2-C4-C5 -50°; B2-C4-C5-N6 -72°; C4-C5-N6-N7 67°	0.00
2	H23-O1-B2-O3 -179°; O1-B2-O3-H24 4°; O1-B2-C4-C5 -151°; B2-C4-C5-N6 61°; C4-C5-N6-N7 -9°	3.06
3	H23-O1-B2-O3 -179°; O1-B2-O3-H24 5°; O1-B2-C4-C5 -145°; B2-C4-C5-N6 66°; C4-C5-N6-N7 -31°	3.33
4	H23-O1-B2-O3 -1°; O1-B2-O3-H24 3°; O1-B2-C4-C5 28°; B2-C4-C5-N6 -179°; C4-C5-N6-N7 -69°	3.50
5	H23-O1-B2-O3 3°; O1-B2-O3-H24 -1°; O1-B2-C4-C5 -150°; B2-C4-C5-N6 -169°; C4-C5-N6-N7 115°	5.55

OB(O)C(F)(F)[C@]12CCC[C@H]1CC[C@H]2O:

conformer	shape	ΔE (kcal/mol)
1	H16-O1-B2-O3 178°; O1-B2-O3-H17 -176°; O1-B2-C4-F5 22°; B2-C4-C7-C8 -53°; C13-C14-O15-H30 -67°; hydrogen bond O3-H···O15 1.77 Å	0.00
2	H16-O1-B2-O3 2°; O1-B2-O3-H17 175°; O1-B2-C4-F5 -57°; B2-C4-C7-C8 -65°; C13-C14-O15-H30 -75°	2.56
3	H16-O1-B2-O3 -1°; O1-B2-O3-H17 178°; O1-B2-C4-F5 -69°; B2-C4-C7-C8 -64°; C13-C14-O15-H30 -58°	2.96
4	H16-O1-B2-O3 -174°; O1-B2-O3-H17 174°; O1-B2-C4-F5 -33°; B2-C4-C7-C8 168°; C13-C14-O15-H30 177°	3.89
5	H16-O1-B2-O3 3°; O1-B2-O3-H17 -7°; O1-B2-C4-F5 -48°; B2-C4-C7-C8 -76°; C13-C14-O15-H30 58°	9.55

OB(O)C(F)(F)[C@]12CCC[C@@H]1CC[C@H]2O:

conformer	shape	ΔE (kcal/mol)
1	H16-O1-B2-O3 -175°; O1-B2-O3-H17 1°; O1-B2-C4-F5 -122°; B2-C4-C7-C8 57°; C13-C14-O15-H30 -170°	0.00
2	H16-O1-B2-O3 175°; O1-B2-O3-H17 -1°; O1-B2-C4-F5 121°; B2-C4-C7-C8 170°; C13-C14-O15-H30 -64°	1.19
3	H16-O1-B2-O3 173°; O1-B2-O3-H17 -1°; O1-B2-C4-F5 134°; B2-C4-C7-C8 52°; C13-C14-O15-H30 -58°	1.48